**Tautomers (computed, gas phase, 298.15 K, ±1.7 kJ/mol)**

tautomer A                tautomer B                ΔH (A to B) (kJ/mol)  ΔG (A to B) (kJ/mol)  B at equilibrium (%)
CC(=O)CC(C)(C)S(C)(=O)=O  CC(O)=CC(C)(C)S(C)(=O)=O  23.4                  28.4                  <1
CC(=O)CC(C)(C)S(C)(=O)=O  C=C(O)CC(C)(C)S(C)(=O)=O  43.5                  49.9                  <1
CC(=O)NC(C)(C)C           CC(O)=NC(C)(C)C           69.9                  72.6                  <1
CC(=O)NC(C)(C)C           C=C(O)NC(C)(C)C           111.1                 113.0                 <1
CC(=O)NC(C)(C)CBr         CC(O)=NC(C)(C)CBr         66.9                  68.3                  <1
CC(=O)NC(C)(C)CBr         C=C(O)NC(C)(C)CBr         110.7                 115.4                 <1